Electron affinities of radicals, computed (gas phase, 298.15 K, ±1.9 kJ/mol)

| radical | anion | electron affinity (kJ/mol) |
| --- | --- | --- |
| [O]CNCF | [O-]CNCF | 214 |
| C=CCC=NCC[O] | C=CCC=NCC[O-] | 203 |
| CN(C)C1COC([O])C1 | CN(C)C1COC([O-])C1 | 230 |